**Computed bonds broken and formed (isolated molecules, 298.15 K, bond dissociation enthalpies in kcal/mol, ±0.5 kcal/mol)**

CC(=O)Cc1ccn[nH]1 + hydrogen, [H][H] → acetone, CC(C)=O + c1cn[nH]c1
Broken: C-C in CC(=O)Cc1ccn[nH]1 105.7, H-H in hydrogen, [H][H] 104.1
Formed: C-H in acetone, CC(C)=O 96.4, C-H in c1cn[nH]c1 119.7
ΔH = 209.8 - 216.1 = -6.3 kcal/mol